# Computed reaction enthalpies from bond strengths (isolated molecules, 298.15 K, bond dissociation enthalpies in kcal/mol, ±0.5 kcal/mol)

CCC(=O)COC + hydrogen peroxide (OO) → CCC(=O)C(O)OC + water (O); broken C-H in CCC(=O)COC 84.4, O-O in hydrogen peroxide (OO) 50.1; formed C-O in CCC(=O)C(O)OC 88.6, H-O in water (O) 118.6; ΔH 134.5 - 207.2 = -72.7 kcal/mol

CSc1ncco1 + hydrogen ([H][H]) → methane (C) + Sc1ncco1; broken C-S in CSc1ncco1 68.6, H-H in hydrogen ([H][H]) 104.1; formed C-H in methane (C) 104.7, S-H in Sc1ncco1 80.2; ΔH 172.7 - 184.9 = -12.2 kcal/mol

CN(C)CC(=O)NO + hydrogen ([H][H]) → CC(=O)NO + dimethylamine (CNC); broken C-N in CN(C)CC(=O)NO 76.8, H-H in hydrogen ([H][H]) 104.1; formed C-H in CC(=O)NO 98.2, N-H in dimethylamine (CNC) 93.8; ΔH 180.9 - 192.0 = -11.1 kcal/mol

CC(C)OC(=O)CC#N + hydrogen ([H][H]) → N#CCC(=O)O + propane (CCC); broken O-C in CC(C)OC(=O)CC#N 93.7, H-H in hydrogen ([H][H]) 104.1; formed O-H in N#CCC(=O)O 111.3, C-H in propane (CCC) 98.4; ΔH 197.8 - 209.7 = -11.9 kcal/mol

CSCCCCOO + hydrogen peroxide (OO) → CSCCO + OCCOO; broken C-C in CSCCCCOO 88.8, O-O in hydrogen peroxide (OO) 50.1; formed C-O in CSCCO 95.0, C-O in OCCOO 95.9; ΔH 138.9 - 190.9 = -52.0 kcal/mol

CCCC(N)CC=O + ammonia (N) → CCCN + NCCC=O; broken C-C in CCCC(N)CC=O 80.9, N-H in ammonia (N) 107.2; formed C-N in CCCN 85.4, C-H in NCCC=O 92.0; ΔH 188.1 - 177.4 = 10.7 kcal/mol